**Reaction enthalpies from bond strengths, computed (isolated molecules, 298.15 K, bond dissociation enthalpies in kJ/mol, from a machine-learned potential, ±1.8 kJ/mol)**

CC(F)CCl + hydrogen chloride (Cl) -> FC(Cl)CCl + methane (C); broken C-C in CC(F)CCl 383, Cl-H in hydrogen chloride (Cl) 431; formed C-Cl in FC(Cl)CCl 348, C-H in methane (C) 438; ΔH 814 - 786 = 28 kJ/mol

CC(F)F + bromine (BrBr) -> hydrogen bromide (Br) + FC(F)CBr; broken H-C in CC(F)F 439, Br-Br in bromine (BrBr) 192; formed H-Br in hydrogen bromide (Br) 365, C-Br in FC(F)CBr 293; ΔH 631 - 658 = -27 kJ/mol